Conformers (calculated, gas phase, atoms numbered as in the SMILES, hydrogens last, ±0.4 kJ/mol)

CCO[C@H]1C[C@H]1C=O

conformer: shape | energy above the lowest (kJ/mol)
- 1: C1-C2-O3-C4 -180°; C2-O3-C4-C5 -153°; C5-C6-C7-O8 -148° | 0.0
- 2: C1-C2-O3-C4 -71°; C2-O3-C4-C5 -150°; C5-C6-C7-O8 -147° | 4.6
- 3: C1-C2-O3-C4 72°; C2-O3-C4-C5 -169°; C5-C6-C7-O8 -150° | 5.3

CCO[C@H]1C[C@@H]1C=O

- 1: C1-C2-O3-C4 180°; C2-O3-C4-C5 -154°; C5-C6-C7-O8 -26° | 0.0
- 2: C1-C2-O3-C4 -179°; C2-O3-C4-C5 84°; C5-C6-C7-O8 -26° | 3.7
- 3: C1-C2-O3-C4 -71°; C2-O3-C4-C5 -151°; C5-C6-C7-O8 -26° | 4.1
- 4: C1-C2-O3-C4 70°; C2-O3-C4-C5 -168°; C5-C6-C7-O8 -24° | 5.3
- 5: C1-C2-O3-C4 -72°; C2-O3-C4-C5 97°; C5-C6-C7-O8 -28° | 8.6